## Tautomers (computed, gas phase, 298.15 K, machine-learned potential, ±0.7 kcal/mol)

tautomer A: tautomer B | ΔH (A to B) (kcal/mol) | ΔG (A to B) (kcal/mol) | B at equilibrium (%)
COC(N)NC(=O)c1nnsc1OC#N: COC(N)N=C(O)c1nnsc1OC#N | 11.3 | 11.8 | <1